Computed bond strengths (gas phase, 298.15 K, machine-learned potential, ±0.5 kcal/mol):

CSCS(=O)(=O)NCC(N)=O:

bond	radicals formed	bond dissociation enthalpy (kcal/mol)
C-S	methyl radical ([CH3]) + NC(=O)CNS(=O)(=O)C[S]	76.1
C-S	C[S] + [CH2]S(=O)(=O)NCC(N)=O	75.9
C-S	[CH2]SC + NC(=O)CN[S](=O)=O	67.6
N-S	CSC[S](=O)=O + [NH]CC(N)=O	73.7
C-N	CSCS([NH])(=O)=O + [CH2]C(N)=O	89.2
C-C	[CH2]NS(=O)(=O)CSC + N[C]=O	83.1
C-N	CSCS(=O)(=O)NC[C]=O + amino radical ([NH2])	100.7
C-H	[CH2]SCS(=O)(=O)NCC(N)=O + hydrogen atom ([H])	96.5
C-H	CS[CH]S(=O)(=O)NCC(N)=O + hydrogen atom ([H])	93.2
N-H	CSCS(=O)(=O)[N]CC(N)=O + hydrogen atom ([H])	102.7
C-H	CSCS(=O)(=O)N[CH]C(N)=O + hydrogen atom ([H])	87.1
N-H	CSCS(=O)(=O)NCC([NH])=O + hydrogen atom ([H])	113.1

COCC([SiH3])C#N:

bond	radicals formed	bond dissociation enthalpy (kcal/mol)
C-O	methyl radical ([CH3]) + N#CC([SiH3])C[O]	85.2
C-O	methoxy radical (C[O]) + [CH2]C([SiH3])C#N	85.1
C-C	[CH2]OC + N#C[CH][SiH3]	77.3
C-Si	COC[CH]C#N + [SiH3]	79.1
C-C	COC[CH][SiH3] + [C]#N	116.7
C-H	[CH2]OCC([SiH3])C#N + hydrogen atom ([H])	97.4
C-H	CO[CH]C([SiH3])C#N + hydrogen atom ([H])	95.1
C-H	COC[C]([SiH3])C#N + hydrogen atom ([H])	89.6
Si-H	COCC([SiH2])C#N + hydrogen atom ([H])	92.8

CC(C)(C)c1nc2ccc(C(=O)O)cc2[nH]1:

bond	radicals formed	bond dissociation enthalpy (kcal/mol)
C-C	methyl radical ([CH3]) + C[C](C)c1nc2ccc(C(=O)O)cc2[nH]1	75.3
C-C	tert-butyl radical (C[C](C)C) + O=C(O)c1ccc2n[c][nH]c2c1	106.8
C-C	CC(C)(C)c1nc2cc[c]cc2[nH]1 + O=[C]O	108.4
C-O	CC(C)(C)c1nc2ccc([C]=O)cc2[nH]1 + hydroxyl radical ([OH])	109.2
C-H	[CH2]C(C)(C)c1nc2ccc(C(=O)O)cc2[nH]1 + hydrogen atom ([H])	101.8
C-H	CC(C)(C)c1nc2[c]cc(C(=O)O)cc2[nH]1 + hydrogen atom ([H])	114.8
C-H	CC(C)(C)c1nc2c[c]c(C(=O)O)cc2[nH]1 + hydrogen atom ([H])	114.0
O-H	CC(C)(C)c1nc2ccc(C([O])=O)cc2[nH]1 + hydrogen atom ([H])	108.8
C-H	CC(C)(C)c1nc2ccc(C(=O)O)[c]c2[nH]1 + hydrogen atom ([H])	114.4
N-H	CC(C)(C)C1=Nc2ccc(C(=O)O)cc2[N]1 + hydrogen atom ([H])	99.5

CNS(=O)(=O)CC(=O)O:

bond	radicals formed	bond dissociation enthalpy (kcal/mol)
C-N	methyl radical ([CH3]) + [NH]S(=O)(=O)CC(=O)O	91.1
N-S	C[NH] + O=C(O)C[S](=O)=O	77.7
C-S	CN[S](=O)=O + [CH2]C(=O)O	67.8
C-C	[CH2]S(=O)(=O)NC + O=[C]O	92.8
C-O	CNS(=O)(=O)C[C]=O + hydroxyl radical ([OH])	110.2
C-H	[CH2]NS(=O)(=O)CC(=O)O + hydrogen atom ([H])	95.9
N-H	C[N]S(=O)(=O)CC(=O)O + hydrogen atom ([H])	103.5
C-H	CNS(=O)(=O)[CH]C(=O)O + hydrogen atom ([H])	99.5
O-H	CNS(=O)(=O)CC([O])=O + hydrogen atom ([H])	111.8

C#CC1CCCC1C(F)(F)F:

bond	radicals formed	bond dissociation enthalpy (kcal/mol)
C-C	[C]#C + FC(F)(F)C1[CH]CCC1	121.6
C-C	C#CC1[CH]CCC1 + F[C](F)F	99.1
C-F	C#CC1CCCC1[C](F)F + fluorine atom ([F])	127.7
C-H	[C]#CC1CCCC1C(F)(F)F + hydrogen atom ([H])	133.3
C-H	C#C[C]1CCCC1C(F)(F)F + hydrogen atom ([H])	86.3
C-H	C#CC1[CH]CCC1C(F)(F)F + hydrogen atom ([H])	99.0
C-H	C#CC1C[CH]CC1C(F)(F)F + hydrogen atom ([H])	97.6
C-H	C#CC1CC[CH]C1C(F)(F)F + hydrogen atom ([H])	97.8
C-H	C#CC1CCC[C]1C(F)(F)F + hydrogen atom ([H])	99.2

C1CC2SCC2S1:

bond	radicals formed	bond dissociation enthalpy (kcal/mol)
C-H	[CH]1CC2SCC2S1 + hydrogen atom ([H])	93.8
C-H	[CH]1CSC2CSC12 + hydrogen atom ([H])	97.7
C-H	C1C[C]2SCC2S1 + hydrogen atom ([H])	95.7
C-H	[CH]1SC2CCSC12 + hydrogen atom ([H])	92.2
C-H	C1CC2SC[C]2S1 + hydrogen atom ([H])	95.8

CC(=O)OCOC(=O)NCC(N)=O:

bond	radicals formed	bond dissociation enthalpy (kcal/mol)
C-C	methyl radical ([CH3]) + NC(=O)CNC(=O)OCO[C]=O	96.2
C-O	acetyl radical (C[C]=O) + NC(=O)CNC(=O)OC[O]	97.4
C-O	CC([O])=O + [CH2]OC(=O)NCC(N)=O	91.1
C-O	[CH2]OC(C)=O + NC(=O)CNC([O])=O	92.0
C-O	CC(=O)OC[O] + NC(=O)CN[C]=O	97.7
C-N	CC(=O)OCO[C]=O + [NH]CC(N)=O	102.2
C-N	CC(=O)OCOC([NH])=O + [CH2]C(N)=O	95.8
C-C	[CH2]NC(=O)OCOC(C)=O + N[C]=O	82.8
C-N	CC(=O)OCOC(=O)NC[C]=O + amino radical ([NH2])	101.7
C-H	[CH2]C(=O)OCOC(=O)NCC(N)=O + hydrogen atom ([H])	100.4
C-H	CC(=O)O[CH]OC(=O)NCC(N)=O + hydrogen atom ([H])	102.1
N-H	CC(=O)OCOC(=O)[N]CC(N)=O + hydrogen atom ([H])	110.5
C-H	CC(=O)OCOC(=O)N[CH]C(N)=O + hydrogen atom ([H])	86.0
N-H	CC(=O)OCOC(=O)NCC([NH])=O + hydrogen atom ([H])	115.7

Cc1ccc(CC(CC=O)OC(F)(F)F)cc1:

bond	radicals formed	bond dissociation enthalpy (kcal/mol)
C-C	methyl radical ([CH3]) + O=CCC(Cc1cc[c]cc1)OC(F)(F)F	103.5
C-C	Cc1cc[c]cc1 + [CH2]C(CC=O)OC(F)(F)F	105.2
C-C	[CH2]c1ccc(C)cc1 + O=CC[CH]OC(F)(F)F	79.1
C-C	Cc1ccc(C[CH]OC(F)(F)F)cc1 + [CH2]C=O	83.3
C-C	[CH2]C(Cc1ccc(C)cc1)OC(F)(F)F + formyl radical ([CH]=O)	84.7
C-O	Cc1ccc(C[CH]CC=O)cc1 + [O]C(F)(F)F	99.3
C-O	Cc1ccc(CC([O])CC=O)cc1 + F[C](F)F	104.7
C-F	Cc1ccc(CC(CC=O)O[C](F)F)cc1 + fluorine atom ([F])	128.2
C-H	[CH2]c1ccc(CC(CC=O)OC(F)(F)F)cc1 + hydrogen atom ([H])	89.5
C-H	Cc1[c]cc(CC(CC=O)OC(F)(F)F)cc1 + hydrogen atom ([H])	112.6
C-H	Cc1c[c]c(CC(CC=O)OC(F)(F)F)cc1 + hydrogen atom ([H])	112.4
C-H	Cc1ccc([CH]C(CC=O)OC(F)(F)F)cc1 + hydrogen atom ([H])	90.6
C-H	Cc1ccc(C[C](CC=O)OC(F)(F)F)cc1 + hydrogen atom ([H])	100.0
C-H	Cc1ccc(CC([CH]C=O)OC(F)(F)F)cc1 + hydrogen atom ([H])	92.5
C-H	Cc1ccc(CC(C[C]=O)OC(F)(F)F)cc1 + hydrogen atom ([H])	89.9